One bond to hydrogen stretched or pressed, computed positions (Å) and forces (eV/Å, ±0.009). Atoms in the order of the SMILES, hydrogens last

| molecule | bond | relaxed length (Å) | length (Å) | force on H, away from its neighbour (eV/Å) | energy above the relaxed shape (eV) |
| --- | --- | --- | --- | --- | --- |
| CCC(=O)Cc1ccncc1 | C1–H12 | 1.10 | 1.31 | -3.99 | 0.53 |
| COC/C=C(/C(C)=O)C1CC1 | C1–H13 | 1.09 | 1.01 | 3.61 | 0.14 |
| CC(C)[C@H]1CC[C@H](OC(F)(F)F)C1 | C2–H17 | 1.10 | 1.31 | -3.67 | 0.50 |

## CCC(=O)Cc1ccncc1

{"atoms": ["C", "C", "C", "O", "C", "C", "C", "C", "N", "C", "C", "H", "H", "H", "H", "H", "H", "H", "H", "H", "H", "H"],
 "positions": [[1.48, 0.81, -2.77], [0.58, 1.19, -1.62], [-0.61, 0.29, -1.46], [-0.89, -0.58, -2.25], [-1.45, 0.49, -0.2], [-0.79, -0.24, 0.95], [-0.65, -1.62, 0.93], [-0.03, -2.25, 2.0], [0.45, -1.61, 3.07], [0.32, -0.28, 3.08], [-0.29, 0.44, 2.06], [1.96, -0.4, -2.61], [0.93, 0.81, -3.71], [2.32, 1.5, -2.86], [0.2, 2.21, -1.74], [1.12, 1.2, -0.67], [-1.53, 1.55, 0.03], [-2.44, 0.08, -0.39], [-1.02, -2.2, 0.09], [0.09, -3.33, 2.0], [0.71, 0.23, 3.95], [-0.37, 1.52, 2.13]],
 "forces": [[1.23, -3.13, 0.48], [0.09, -0.2, 0.03], [-0.03, -0.01, 0.03], [-0.02, 0.0, -0.01], [0.03, -0.01, 0.0], [-0.01, -0.03, -0.02], [0.01, 0.04, 0.01], [-0.01, 0.03, 0.02], [0.0, 0.0, -0.01], [0.01, 0.01, 0.04], [0.0, 0.01, -0.02], [-1.45, 3.68, -0.53], [0.06, -0.2, 0.02], [0.09, -0.16, 0.04], [0.01, 0.02, -0.05], [0.0, 0.01, 0.0], [0.0, 0.0, 0.01], [-0.01, 0.0, 0.0], [-0.01, -0.01, -0.02], [0.0, -0.02, 0.0], [-0.01, -0.01, -0.02], [0.0, 0.0, 0.0]]}

## COC/C=C(/C(C)=O)C1CC1

{"atoms": ["C", "O", "C", "C", "C", "C", "C", "O", "C", "C", "C", "H", "H", "H", "H", "H", "H", "H", "H", "H", "H", "H", "H", "H", "H"],
 "positions": [[-3.07, 1.87, 1.43], [-1.79, 1.91, 0.83], [-1.22, 0.62, 0.77], [0.12, 0.77, 0.14], [0.76, -0.15, -0.61], [2.06, 0.2, -1.27], [2.72, 1.52, -0.97], [2.55, -0.58, -2.06], [0.24, -1.51, -0.9], [-0.41, -2.35, 0.16], [0.96, -2.7, -0.33], [-3.01, 1.49, 2.45], [-3.7, 1.29, 0.9], [-3.45, 2.89, 1.45], [-1.86, -0.05, 0.19], [-1.13, 0.2, 1.78], [0.58, 1.73, 0.31], [2.92, 1.62, 0.1], [3.66, 1.56, -1.52], [2.09, 2.35, -1.27], [-0.11, -1.65, -1.92], [-0.49, -1.94, 1.15], [-1.24, -2.98, -0.14], [1.09, -3.56, -0.96], [1.79, -2.49, 0.34]],
 "forces": [[2.03, 1.94, 1.84], [0.15, 0.03, -0.02], [-0.03, 0.02, 0.0], [0.02, 0.0, -0.02], [-0.03, 0.0, 0.0], [0.01, -0.02, -0.02], [0.02, -0.02, 0.0], [-0.01, 0.02, 0.02], [0.02, 0.0, 0.03], [0.01, 0.02, 0.03], [-0.01, 0.0, -0.02], [0.04, 0.06, 0.06], [-2.24, -2.08, -1.92], [0.04, 0.05, 0.05], [0.0, -0.02, 0.0], [0.01, 0.0, 0.01], [0.0, 0.0, 0.0], [0.0, 0.01, 0.0], [-0.01, 0.0, 0.01], [-0.01, 0.01, 0.0], [-0.01, 0.0, -0.01], [0.0, -0.02, -0.03], [0.0, 0.0, 0.0], [0.0, 0.0, 0.01], [0.0, 0.0, 0.0]]}

## CC(C)[C@H]1CC[C@H](OC(F)(F)F)C1

{"atoms": ["C", "C", "C", "C", "C", "C", "C", "O", "C", "F", "F", "F", "C", "H", "H", "H", "H", "H", "H", "H", "H", "H", "H", "H", "H", "H", "H", "H"],
 "positions": [[-0.68, -2.75, -0.65], [-1.32, -1.56, 0.05], [-2.72, -1.32, -0.49], [-0.46, -0.3, -0.08], [-1.02, 0.92, 0.67], [0.2, 1.8, 1.03], [1.43, 1.0, 0.6], [1.83, 1.39, -0.75], [2.83, 2.27, -0.82], [2.57, 3.41, -0.15], [3.98, 1.8, -0.31], [3.03, 2.58, -2.09], [0.95, -0.43, 0.5], [-1.3, -3.64, -0.56], [0.3, -2.99, -0.25], [-0.56, -2.54, -1.72], [-1.41, -1.84, 1.33], [-2.68, -1.08, -1.56], [-3.23, -0.51, 0.02], [-3.33, -2.22, -0.38], [-0.37, -0.06, -1.14], [-1.76, 1.46, 0.07], [-1.52, 0.58, 1.57], [0.24, 1.99, 2.1], [0.18, 2.76, 0.53], [2.29, 1.13, 1.26], [0.89, -0.85, 1.51], [1.63, -1.05, -0.09]],
 "forces": [[0.02, -0.03, 0.24], [-0.24, -0.64, 2.91], [0.0, -0.07, 0.23], [-0.03, -0.07, 0.33], [-0.02, 0.0, -0.01], [0.01, 0.0, 0.03], [-0.02, 0.0, -0.02], [0.01, 0.02, 0.0], [0.03, -0.02, 0.01], [-0.01, 0.0, 0.0], [-0.02, 0.0, 0.0], [-0.01, 0.0, -0.01], [0.02, 0.01, -0.02], [-0.01, 0.0, -0.01], [-0.03, 0.0, -0.01], [-0.02, 0.05, 0.0], [0.27, 0.79, -3.57], [0.05, 0.01, -0.01], [0.0, -0.01, 0.0], [0.01, 0.01, -0.01], [-0.03, -0.05, -0.03], [0.0, 0.01, -0.01], [0.02, -0.01, -0.02], [0.0, 0.0, -0.02], [0.01, 0.01, 0.0], [0.01, 0.0, 0.01], [-0.02, 0.0, 0.0], [0.01, 0.0, 0.0]]}